Geometry (computed, isolated molecules, Å, at the energy minimum)

31
C10H17NO2S
H -0.5614 1.1370 -2.7500
C -1.2321 1.4257 -1.9352
H -1.8535 -0.6265 -1.5913
S 2.3596 -2.2645 0.0095
C -1.4552 0.2176 -1.0307
H 0.9472 -2.5514 1.9146
H 3.0863 -2.9189 0.9196
H -0.3346 1.2767 1.2017
H 0.1059 -3.1398 -0.6688
H -2.1730 1.7313 -2.3942
H 0.5769 -0.4158 -1.1540
C 1.6683 0.5596 1.1958
C 0.4130 0.9778 0.4588
C -0.1487 -0.1897 -0.3596
H 1.9849 1.3189 1.9079
H -2.1931 0.4735 -0.2610
C -1.3100 -1.3089 1.5743
H 2.4834 0.3841 0.4869
H -1.2138 -0.4059 2.1926
N -0.6880 -2.5951 -0.3621
C 1.0682 -1.7301 1.2104
C -0.6169 2.5932 -1.1688
O 1.4564 -0.6195 1.9715
H -1.3230 -3.1907 0.1550
H -1.3358 2.9542 -0.4275
C 0.6643 2.1748 -0.4530
H 1.0656 3.0086 0.1274
O -2.1771 -2.1188 1.7977
H -0.4148 3.4255 -1.8442
C -0.2747 -1.4856 0.4684
H 1.4256 1.9030 -1.1917

Structure: N[C@@]1(C=O)[C@@H](S)OC[C@H]2CCCC[C@@H]21

31
C10H17NO2S
H -1.6625 1.4681 2.1509
C 0.4314 -0.1923 -0.0287
H -1.4083 1.5051 -1.5788
H 0.1683 -3.6127 -0.4602
H -1.8966 -2.5619 0.3978
H 1.9906 0.2644 -2.2320
C -0.4218 1.1791 -1.9494
H -0.0860 -1.2423 2.4688
C -0.8139 -0.0409 0.8467
C -0.7424 1.2684 1.6049
H -0.4648 -1.4735 -1.5154
C -0.9935 -2.5432 1.0148
H 1.4943 2.1830 0.7164
H 1.2840 -1.6116 -1.4203
H -1.8390 -1.1186 2.4090
C 0.2310 -2.6905 0.1185
S 0.9511 3.8565 -0.8148
H -0.1512 3.8241 -1.5748
N 2.0071 0.9584 -1.4944
O -0.5674 2.3710 0.7213
C 0.6854 1.0567 -0.9090
H 1.3031 -0.2371 0.6372
H 0.0895 1.2406 2.3212
H -1.0627 -3.3858 1.7037
H 2.2221 1.8365 -1.9553
H 1.1263 -2.7670 0.7426
H -1.7026 -0.0125 0.2056
C -0.9459 -1.2313 1.7905
C 0.6502 2.2837 0.0221
C 0.3805 -1.4967 -0.8205
O -0.2566 0.9223 -3.1183

Structure: N[C@@]1(C=O)[C@@H]2CCCC[C@H]2CO[C@@H]1S

19
C8H8O3
C -0.2230 0.7686 0.6733
H 4.1142 -0.1767 0.2106
H -1.0462 -1.6398 -0.6543
H 3.3093 -0.7113 1.7101
C -0.8040 0.4875 -0.6712
C 3.2013 -0.5767 0.6365
O -0.3184 1.9827 -2.5856
C -1.6392 -0.7550 -0.8949
O 0.9314 -0.0580 0.9475
O 2.1311 1.3546 -0.3239
C 2.0659 0.3584 0.3506
C -2.8492 -0.7575 -0.0698
H -0.9371 0.4945 1.4459
H 0.0571 1.8124 0.7808
H -1.9176 -0.8397 -1.9449
C -0.5310 1.2863 -1.6832
H 2.9831 -1.5502 0.2014
C -3.8288 -0.7444 0.6317
H -4.6991 -0.7355 1.2395

Structure: C#CCC(=C=O)COC(C)=O

18
C4H8N4O2
N -3.1532 -1.8610 -0.2485
H 2.1702 2.7936 0.3613
H 1.6345 2.1530 1.9180
N -2.8838 -0.9665 -1.1272
O 0.2680 -1.6824 0.0235
N -1.5398 -0.7194 -1.1982
C 0.6473 1.2876 0.2231
C 1.3057 2.4477 0.9237
O 1.6059 0.2280 0.1451
H 0.7905 -0.5047 -1.5906
C 1.2308 -0.8229 -0.6453
H -0.2298 0.9463 0.7765
C -1.0012 -1.5168 -0.3097
H 0.3236 1.5532 -0.7857
N -1.9658 -2.2282 0.2882
H 2.0997 -1.4550 -0.7845
H -1.9025 -2.9236 1.0090
H 0.6000 3.2709 1.0213

Structure: CCOCOc1nnn[nH]1

22
C8H12O2
H 0.5358 0.7539 -2.4738
H -1.4624 0.7335 -1.0394
H -2.9978 -1.1571 -0.9624
H 0.0312 1.5406 4.1338
O -0.9990 -1.8692 -1.0756
H 1.6338 -0.5465 0.8251
H 2.1339 1.0300 -1.7817
O 1.5428 -0.8834 -1.6945
C -0.8864 0.4535 -0.1543
H -2.6048 -2.6043 0.1002
C 0.9240 0.9230 2.1431
H 0.5206 2.0218 -0.3636
C -1.0685 -1.0165 0.0828
C 1.4663 0.5305 0.8445
C 0.4410 1.2521 3.1980
C 0.5607 0.9287 -0.3287
H 0.7301 -1.3953 -1.7582
H -0.5678 -1.4368 0.9477
H -1.3225 0.9769 0.6993
H 2.4452 0.9934 0.7086
C -2.2551 -1.7147 -0.4060
C 1.1989 0.4858 -1.6450

Structure: C#CC[C@@H](CO)C[C@H]1CO1

27
C8H14N2O2S
H -0.0363 0.5164 2.6888
H 0.4721 3.7569 -3.1679
H -0.4212 2.7819 1.5271
H 0.4171 -3.2943 2.0349
C 0.0752 -1.7273 0.5964
N -0.3230 0.4364 -0.6038
C -0.1238 -0.2384 0.5795
H 2.2070 -1.6226 0.1936
C 1.3118 -2.0729 -0.2367
O -0.6027 4.2117 -0.4947
H 0.5933 1.9868 -2.9242
H -1.3146 -2.0447 -1.0350
H -2.0487 -2.1800 0.5651
O -1.9406 2.8424 -2.0805
C 0.6194 2.9601 -2.4422
C -1.1545 -2.4001 -0.0185
C -0.4593 1.6938 -0.2607
H 1.5402 3.1052 -1.8856
H 1.1395 -1.7520 2.4915
N -0.3535 1.8864 1.0738
C -0.1454 0.6519 1.6290
H 1.4516 -3.1539 -0.2689
H -0.6090 -1.9949 2.6410
S -0.7435 3.0535 -1.3330
C 0.2667 -2.2150 2.0290
H -1.0157 -3.4817 -0.0426
H 1.1978 -1.7057 -1.2553

Structure: CC(C)(C)c1c[nH]c(S(C)(=O)=O)n1